**Bond dissociation enthalpies, calculated (gas phase, 298.15 K, some bonds left out, from a machine-learned potential, ±0.02 eV)**

**FC(F)(F)OC1=CC1**

bond,radicals formed,bond dissociation enthalpy (eV)
C-F,[F] (fluorine atom) + F[C](F)OC1=CC1,5.548
C-O,[O]C(F)(F)F + [C]1=CC1,4.524
C-H,FC(F)(F)OC1=[C]C1 + [H] (hydrogen atom),4.947
C-H,FC(F)(F)OC1=C[CH]1 + [H] (hydrogen atom),4.116

**CCCCCC(C)C**

bond,radicals formed,bond dissociation enthalpy (eV)
C-C,[CH3] (methyl radical) + [CH2]CCCC(C)C,3.874
C-C,[CH2]C (ethyl radical) + [CH2]CCC(C)C,3.835
C-C,[CH2]CC + [CH2]CC(C)C,3.843
C-C,[CH2]CCC + [CH2]C(C)C,3.839
C-C,[CH2]CCCC + C[CH]C (isopropyl radical),3.776
C-C,C[CH]CCCCC + [CH3] (methyl radical),3.813
C-H,[CH2]CCCCC(C)C + [H] (hydrogen atom),4.395
C-H,C[CH]CCCC(C)C + [H] (hydrogen atom),4.279
C-H,CC[CH]CCC(C)C + [H] (hydrogen atom),4.289
C-H,CCC[CH]CC(C)C + [H] (hydrogen atom),4.282
C-H,CCCC[CH]C(C)C + [H] (hydrogen atom),4.311
C-H,CCCCC[C](C)C + [H] (hydrogen atom),4.194
C-H,[CH2]C(C)CCCCC + [H] (hydrogen atom),4.410

**CC(=O)CNCCO**

bond,radicals formed,bond dissociation enthalpy (eV)
C-C,[CH3] (methyl radical) + O=[C]CNCCO,3.680
C-C,C[C]=O (acetyl radical) + [CH2]NCCO,3.334
C-N,[CH2]C(C)=O + [NH]CCO,3.384
C-N,CC(=O)C[NH] + [CH2]CO,3.704
C-C,[CH2]NCC(C)=O + [CH2]O,3.522
C-O,[CH2]CNCC(C)=O + [OH] (hydroxyl radical),4.198
C-H,[CH2]C(=O)CNCCO + [H] (hydrogen atom),4.182
C-H,CC(=O)[CH]NCCO + [H] (hydrogen atom),3.343
N-H,CC(=O)C[N]CCO + [H] (hydrogen atom),4.212
C-H,CC(=O)CN[CH]CO + [H] (hydrogen atom),4.090
C-H,CC(=O)CNC[CH]O + [H] (hydrogen atom),4.112
O-H,CC(=O)CNCC[O] + [H] (hydrogen atom),4.544

**CN(CS)C(=O)CS**

bond,radicals formed,bond dissociation enthalpy (eV)
C-N,[CH3] (methyl radical) + O=C(CS)[N]CS,3.896
C-N,C[N]C(=O)CS + [CH2]S,3.681
C-S,[CH2]N(C)C(=O)CS + [SH] (sulfanyl radical),2.976
C-N,C[N]CS + O=[C]CS,3.985
C-C,CN([C]=O)CS + [CH2]S,3.450
C-S,[CH2]C(=O)N(C)CS + [SH] (sulfanyl radical),3.059
C-H,[CH2]N(CS)C(=O)CS + [H] (hydrogen atom),4.075
C-H,CN([CH]S)C(=O)CS + [H] (hydrogen atom),4.049
S-H,CN(C[S])C(=O)CS + [H] (hydrogen atom),3.837
C-H,CN(CS)C(=O)[CH]S + [H] (hydrogen atom),3.678
S-H,CN(CS)C(=O)C[S] + [H] (hydrogen atom),3.807

**CCCN=NC**

bond,radicals formed,bond dissociation enthalpy (eV)
C-C,[CH3] (methyl radical) + [CH2]CN=NC,3.907
C-C,[CH2]C (ethyl radical) + [CH2]N=NC,3.353
C-N,[CH2]CC + CN=[N],2.349
C-N,CCCN=[N] + [CH3] (methyl radical),2.308
C-H,[CH2]CCN=NC + [H] (hydrogen atom),4.405
C-H,C[CH]CN=NC + [H] (hydrogen atom),4.307
C-H,CC[CH]N=NC + [H] (hydrogen atom),3.690
C-H,[CH2]N=NCCC + [H] (hydrogen atom),3.864

**CSC(C)(C)CF**

bond,radicals formed,bond dissociation enthalpy (eV)
C-S,[CH3] (methyl radical) + CC(C)([S])CF,3.185
C-S,C[S] + C[C](C)CF,3.070
C-C,CS[C](C)CF + [CH3] (methyl radical),3.573
C-C,CS[C](C)C + [CH2]F,3.683
C-F,[CH2]C(C)(C)SC + [F] (fluorine atom),4.856
C-H,[CH2]SC(C)(C)CF + [H] (hydrogen atom),4.065
C-H,[CH2]C(C)(CF)SC + [H] (hydrogen atom),4.384
C-H,CSC(C)(C)[CH]F + [H] (hydrogen atom),4.318

**N#CCC=CC1CC1**

bond,radicals formed,bond dissociation enthalpy (eV)
C-C,[C]#N + [CH2]C=CC1CC1,4.506
C-C,[CH2]C#N + [CH]=CC1CC1,4.055
C-C,[CH]=CCC#N + [CH]1CC1,4.829
C-H,N#C[CH]C=CC1CC1 + [H] (hydrogen atom),3.395
C-H,N#CC[C]=CC1CC1 + [H] (hydrogen atom),4.790
C-H,N#CCC=[C]C1CC1 + [H] (hydrogen atom),4.655
C-H,N#CCC=C[C]1CC1 + [H] (hydrogen atom),4.142
C-H,N#CCC=CC1[CH]C1 + [H] (hydrogen atom),4.714

**CSSC[Si](C)(C)C**

bond,radicals formed,bond dissociation enthalpy (eV)
C-S,[CH3] (methyl radical) + C[Si](C)(C)CS[S],2.513
S-S,C[S] + C[Si](C)(C)C[S],2.672
C-S,CS[S] + [CH2][Si](C)(C)C,2.504
C-Si,[CH2]SSC + C[Si](C)C,3.737
C-Si,CSSC[Si](C)C + [CH3] (methyl radical),4.008
C-H,[CH2]SSC[Si](C)(C)C + [H] (hydrogen atom),4.119
C-H,CSS[CH][Si](C)(C)C + [H] (hydrogen atom),3.932
C-H,[CH2][Si](C)(C)CSSC + [H] (hydrogen atom),4.390